**Interaction energies (calculated, gas phase, molecules kept rigid in the shapes that they have in contact, zero with the same shapes far apart, ±0.1 kcal/mol)**

COCC(N)=O and COC=O (methyl formate), H···O

| distance (Å) | interaction energy (kcal/mol) |
| --- | --- |
| 1.59 | -2.7 |
| 1.79 | -6.9 |
| 1.99 | -7.8 |
| 2.19 | -7.4 |
| 2.39 | -6.5 |
| 2.69 | -5.0 |
| 2.99 | -3.8 |
| 3.49 | -2.4 |
| 3.99 | -1.6 |
| 4.99 | -0.7 |
| 5.99 | -0.4 |
| 7.99 | -0.2 |

OCCCCl and F (hydrogen fluoride), O···H

| distance (Å) | interaction energy (kcal/mol) |
| --- | --- |
| 1.26 | -0.8 |
| 1.46 | -8.8 |
| 1.66 | -10.4 |
| 1.86 | -9.6 |
| 2.06 | -8.1 |
| 2.36 | -5.9 |
| 2.66 | -4.1 |
| 3.16 | -2.3 |
| 3.66 | -1.3 |
| 4.66 | -0.5 |
| 5.66 | -0.2 |
| 7.66 | 0.0 |

CC(=O)/C=N/O and c1ccsc1 (thiophene), H···C

| distance (Å) | interaction energy (kcal/mol) |
| --- | --- |
| 1.91 | -2.3 |
| 2.11 | -4.5 |
| 2.31 | -5.0 |
| 2.51 | -4.7 |
| 2.71 | -4.1 |
| 3.01 | -3.3 |
| 3.31 | -2.5 |
| 3.81 | -1.6 |
| 4.31 | -1.0 |
| 5.31 | -0.5 |
| 6.31 | -0.3 |
| 8.31 | -0.1 |

CS(C)=O (dimethyl sulfoxide) and BrBr (bromine), O···Br

| distance (Å) | interaction energy (kcal/mol) |
| --- | --- |
| 2.14 | -2.7 |
| 2.34 | -7.5 |
| 2.54 | -8.5 |
| 2.74 | -7.9 |
| 2.94 | -6.9 |
| 3.24 | -5.2 |
| 3.54 | -3.7 |
| 4.04 | -2.1 |
| 4.54 | -1.3 |
| 5.54 | -0.4 |
| 6.54 | -0.1 |
| 8.54 | 0.0 |

Cl[C@@H]1CN1 and FC(F)F (fluoroform), N···C

| distance (Å) | interaction energy (kcal/mol) |
| --- | --- |
| 2.72 | -1.7 |
| 2.92 | -4.3 |
| 3.12 | -4.9 |
| 3.32 | -4.6 |
| 3.52 | -4.0 |
| 3.82 | -3.0 |
| 4.12 | -2.3 |
| 4.62 | -1.4 |
| 5.12 | -0.9 |
| 6.12 | -0.4 |
| 7.12 | -0.2 |
| 9.12 | -0.1 |

SC#CCS and N (ammonia), S···N

| distance (Å) | interaction energy (kcal/mol) |
| --- | --- |
| 3.10 | -2.8 |
| 3.30 | -4.6 |
| 3.50 | -5.0 |
| 3.70 | -4.7 |
| 3.90 | -4.2 |
| 4.20 | -3.3 |
| 4.50 | -2.5 |
| 5.00 | -1.6 |
| 5.50 | -1.0 |
| 6.50 | -0.4 |
| 7.50 | -0.2 |
| 9.50 | 0.0 |